Computed conformers of O=C=C(CBr)OC(F)(F)F (isolated molecules, atoms numbered as in the SMILES, hydrogens last, machine-learned potential, ±0.4 kJ/mol)

conformer: shape | ΔE (kJ/mol)
1: C2-C3-C4-Br5 -105°; C2-C3-O6-C7 -92°; C3-O6-C7-F8 -57° | 0.00
2: C2-C3-C4-Br5 -110°; C2-C3-O6-C7 69°; C3-O6-C7-F8 -63° | 4.75